# Reaction thermochemistry, calculated (gas phase, 298.15 K, ±2 to 4 kJ/mol)

reaction	type	heat of reaction (kJ/mol)	Gibbs energy of reaction (kJ/mol)
CC(=O)NCC=NCC(=O)O + hydrogen ([H][H]) = CC(=O)NCCNCC(=O)O	hydrogenation of the C=N bond	-96.9	-57.5
CC(=O)NCC=NCC(=O)O + methanol (CO) = COC(=O)CN=CCNC(C)=O + water (O)	esterification with methanol	-20.9	-15.1
CC(=O)NCC=NCC(=O)O + chlorine (ClCl) = CC(=O)NC(Cl)C=NCC(=O)O + hydrogen chloride (Cl)	chlorination of a saturated carbon	-122.0	-119.4
CC(=O)NCC=NCC(=O)O + water (O) = acetic acid (CC(=O)O) + NCC=NCC(=O)O	hydrolysis of the C(=O)-N bond	27.4	22.0
CC(=O)NCSCN(C)C + water (O) = acetic acid (CC(=O)O) + CN(C)CSCN	hydrolysis of the C(=O)-N bond	22.2	16.4
CC(=O)NCSCN(C)C + methane (C) = ethane (CC) + CN(C)CSCNC=O	exchange of groups with methane	37.7	36.9
CC(=O)NCSCN(C)C + hydrogen peroxide (OO) = CC(=O)NCS(=O)CN(C)C + water (O)	oxidation of the sulfur atom with hydrogen peroxide	-206.4	-202.5
CC(=O)NCSCN(C)C + chlorine (ClCl) = CN(C)CSCNC(=O)CCl + hydrogen chloride (Cl)	chlorination of a saturated carbon	-115.4	-109.3
CC(=O)C1CC(C(C)C)C(=O)O1 + hydroxylamine (NO) = CC(=NO)C1CC(C(C)C)C(=O)O1 + water (O)	oxime formation	-49.6	-43.1
CC(=O)C1CC(C(C)C)C(=O)O1 + chlorine (ClCl) = CC(C)C1CC(C(=O)CCl)OC1=O + hydrogen chloride (Cl)	chlorination of a saturated carbon	-101.0	-96.1
CC(=O)C1CC(C(C)C)C(=O)O1 + methane (C) = ethane (CC) + CCC1CC(C(C)=O)OC1=O	exchange of groups with methane	16.9	11.8
CC(=O)C1CC(C(C)C)C(=O)O1 + hydrogen ([H][H]) = CC(C)C1CC(C(C)O)OC1=O	hydrogenation of the C=O bond	-72.8	-33.1
C(=COc1ccccc1)Oc1ccccc1 + hydrogen chloride (Cl) = ClC(COc1ccccc1)Oc1ccccc1	addition of hydrogen chloride to the C=C bond	-70.1	-23.7
C(=COc1ccccc1)Oc1ccccc1 + nitric acid (O[N+](=O)[O-]) = O=[N+]([O-])c1cccc(OC=COc2ccccc2)c1 + water (O)	nitration of the aromatic ring with nitric acid	-130.1	-121.4
C(=COc1ccccc1)Oc1ccccc1 + chlorine (ClCl) = Clc1cccc(OC=COc2ccccc2)c1 + hydrogen chloride (Cl)	chlorination of the aromatic ring	-123.3	-117.7
C(=COc1ccccc1)Oc1ccccc1 + bromine (BrBr) = BrC(Oc1ccccc1)C(Br)Oc1ccccc1	addition of bromine to the C=C bond	-122.0	-71.3
CCOc1cnc(C(=O)OCN(C)C)c(C(C)F)c1 + chlorine (ClCl) = CCOc1cnc(C(=O)OC(Cl)N(C)C)c(C(C)F)c1 + hydrogen chloride (Cl)	chlorination of a saturated carbon	-134.8	-132.8
CCOc1cnc(C(=O)OCN(C)C)c(C(C)F)c1 + water (O) = CCOc1cnc(C(=O)O)c(C(C)F)c1 + CN(C)CO	hydrolysis of the C(=O)-O bond	-2.6	-11.1
CCOc1cnc(C(=O)OCN(C)C)c(C(C)F)c1 + chlorine (ClCl) = CCOc1cc(C(C)F)c(C(=O)OCN(C)C)nc1Cl + hydrogen chloride (Cl)	chlorination of the aromatic ring	-128.0	-127.0
CCOc1cnc(C(=O)OCN(C)C)c(C(C)F)c1 + methane (C) = ethane (CC) + CCOc1cnc(C(=O)OCN(C)C)c(CF)c1	exchange of groups with methane	24.6	19.2
COC(=O)c1cc(C)ccn1 + chlorine (ClCl) = COC(=O)c1cc(C)c(Cl)cn1 + hydrogen chloride (Cl)	chlorination of the aromatic ring	-123.0	-118.7
COC(=O)c1cc(C)ccn1 + water (O) = methanol (CO) + Cc1ccnc(C(=O)O)c1	hydrolysis of the C(=O)-O bond	5.0	1.1
COC(=O)c1cc(C)ccn1 + chlorine (ClCl) = Cc1ccnc(C(=O)OCCl)c1 + hydrogen chloride (Cl)	chlorination of a saturated carbon	-117.6	-114.3
COC1CCC(N(C)C)CC1 + chlorine (ClCl) = COC1CCC(N(C)CCl)CC1 + hydrogen chloride (Cl)	chlorination of a saturated carbon	-147.6	-145.7
COC1CCC(N(C)C)CC1 + chlorine (ClCl) = COC1CCC(N(C)C)C(Cl)C1 + hydrogen chloride (Cl)	chlorination of a saturated carbon	-126.5	-124.4
C=Cc1cscn1 + hydrogen chloride (Cl) = ClCCc1cscn1	addition of hydrogen chloride to the C=C bond	-53.8	-10.7
C=Cc1cscn1 + water (O) = CC(O)c1cscn1	addition of water to the C=C bond	-40.3	5.6
C=Cc1cscn1 + nitric acid (O[N+](=O)[O-]) = C=Cc1csc([N+](=O)[O-])n1 + water (O)	nitration of the aromatic ring with nitric acid	-98.9	-93.8
C=Cc1cscn1 + 1,3-butadiene (C=CC=C) = C1=CCC(c2cscn2)CC1	Diels-Alder reaction with 1,3-butadiene	-157.6	-97.2
O=S(=O)(NCO)c1cccc(S)c1 + chlorine (ClCl) = O=S(=O)(NCO)c1cccc(S)c1Cl + hydrogen chloride (Cl)	chlorination of the aromatic ring	-107.0	-103.4
O=S(=O)(NCO)c1cccc(S)c1 + chlorine (ClCl) = O=S(=O)(NCO)c1cc(S)cc(Cl)c1 + hydrogen chloride (Cl)	chlorination of the aromatic ring	-117.3	-114.8
O=S(=O)(NCO)c1cccc(S)c1 + chlorine (ClCl) = O=S(=O)(NC(O)Cl)c1cccc(S)c1 + hydrogen chloride (Cl)	chlorination of a saturated carbon	-118.6	-116.9
O=S(=O)(NCO)c1cccc(S)c1 + nitric acid (O[N+](=O)[O-]) = O=[N+]([O-])c1cc(S)cc(S(=O)(=O)NCO)c1 + water (O)	nitration of the aromatic ring with nitric acid	-105.0	-101.2
BrC=CCC1CC1 + hydrogen bromide (Br) = BrCC(Br)CC1CC1	addition of hydrogen bromide to the C=C bond	-81.9	-35.2
BrC=CCC1CC1 + chlorine (ClCl) = ClC1(CC=CBr)CC1 + hydrogen chloride (Cl)	chlorination of a saturated carbon	-127.9	-124.1
BrC=CCC1CC1 + water (O) = OC(CBr)CC1CC1	addition of water to the C=C bond	-56.3	-9.1
BrC=CCC1CC1 + hydrogen chloride (Cl) = ClC=CCC1CC1 + hydrogen bromide (Br)	exchange of bromine for chlorine	5.4	4.9
c1ccc(Cc2ccc(C3CC3)o2)cc1 + chlorine (ClCl) = Clc1ccc(Cc2ccc(C3CC3)o2)cc1 + hydrogen chloride (Cl)	chlorination of the aromatic ring	-122.4	-118.9
c1ccc(Cc2ccc(C3CC3)o2)cc1 + nitric acid (O[N+](=O)[O-]) = O=[N+]([O-])c1cc(C2CC2)oc1Cc1ccccc1 + water (O)	nitration of the aromatic ring with nitric acid	-124.1	-116.0
c1ccc(Cc2ccc(C3CC3)o2)cc1 + methane (C) = Cc1ccc(C2CC2)o1 + toluene (Cc1ccccc1)	exchange of groups with methane	11.5	-2.3
c1ccc(Cc2ccc(C3CC3)o2)cc1 + chlorine (ClCl) = Clc1cccc(Cc2ccc(C3CC3)o2)c1 + hydrogen chloride (Cl)	chlorination of the aromatic ring	-123.6	-120.3
O=C(CBr)NCS + ammonia (N) = NCC(=O)NCS + hydrogen bromide (Br)	exchange of bromine for amino	7.2	9.8
O=C(CBr)NCS + chlorine (ClCl) = O=C(CBr)NC(S)Cl + hydrogen chloride (Cl)	chlorination of a saturated carbon	-108.8	-107.2
O=C(CBr)NCS + methane (C) = bromomethane (CBr) + CC(=O)NCS	exchange of groups with methane	8.4	0.5
O=C(CBr)NCS + methane (C) = bromoethane (CCBr) + O=CNCS	exchange of groups with methane	28.8	20.3